Hydrogenation of the C=N bond with [H][H] by substituent, calculated (isolated molecules, 298.15 K, ±0.4 kcal/mol)

substituent: molecule; product; reaction enthalpy (kcal/mol)
nitro: C=C(C)CC(=N)[N+](=O)[O-]; C=C(C)CC(N)[N+](=O)[O-]; -27.4
H: C=C(C)CC=N; C=C(C)CCN; -22.6
aminomethyl: C=C(C)CC(=N)CN; C=C(C)CC(N)CN; -20.6
hydroxymethyl: C=C(C)CC(=N)CO; C=C(C)CC(N)CO; -19.3
vinyl: C=CC(=N)CC(=C)C; C=CC(N)CC(=C)C; -18.9